Relaxed molecules: calculated positions (Å); atoms in the order of the SMILES, hydrogens last

O=C(O)[C@@H](O)/C=C\C(F)F

16
O=C(O)[C@@H](O)/C=C\C(F)F
O -2.301 1.313 -0.293
C -1.974 0.182 -0.048
O -2.649 -0.640 0.762
C -0.737 -0.465 -0.647
O -0.155 0.417 -1.562
C 0.187 -0.905 0.456
C 1.420 -0.468 0.711
C 2.192 0.575 -0.036
F 1.816 1.820 0.373
F 3.508 0.441 0.291
H -3.409 -0.148 1.097
H -1.081 -1.362 -1.174
H -0.637 1.251 -1.487
H -0.232 -1.660 1.108
H 1.951 -0.881 1.558
H 2.100 0.532 -1.113

O=C1C=CC(=O)C(c2ccco2)=C1

19
O=C1C=CC(=O)C(c2ccco2)=C1
O -0.927 -2.760 -2.468
C -0.298 -2.222 -1.571
C 0.835 -2.911 -0.922
C 1.520 -2.316 0.063
C 1.183 -0.959 0.540
O 1.831 -0.453 1.439
C 0.039 -0.253 -0.111
C -0.310 1.076 0.339
C 0.190 1.927 1.284
C -0.613 3.104 1.231
C -1.538 2.885 0.263
O -1.374 1.660 -0.293
C -0.642 -0.873 -1.103
H 1.069 -3.902 -1.282
H 2.354 -2.786 0.565
H 1.026 1.722 1.925
H -0.516 3.989 1.831
H -2.348 3.472 -0.130
H -1.475 -0.395 -1.598